## Reaction enthalpies from bond strengths (computed, gas phase, 298.15 K, bond dissociation enthalpies in kcal/mol, machine-learned potential, ±0.4 kcal/mol)

CC1C=C1 + [H][H] → C + C1=CC1; broken C-C in CC1C=C1 90.2, H-H in [H][H] 104.1; formed C-H in C 104.7, C-H in C1=CC1 100.1; ΔH 194.3 - 204.8 = -10.5 kcal/mol